Bond strengths (calculated, isolated molecules, 298.15 K, from a machine-learned potential, ±1.8 kJ/mol)

Oc1cscc1C1CC1

bond	radicals formed	bond dissociation enthalpy (kJ/mol)
C-O	[OH] + [c]1cscc1C1CC1	466.0
C-C	Oc1[c]csc1 + [CH]1CC1	488.0
O-H	[O]c1cscc1C1CC1 + [H]	340.2
C-H	Oc1[c]scc1C1CC1 + [H]	499.6
C-H	Oc1cs[c]c1C1CC1 + [H]	492.8
C-H	Oc1cscc1[C]1CC1 + [H]	407.6
C-H	Oc1cscc1C1[CH]C1 + [H]	454.7

Oc1cscc1Cl

bond	radicals formed	bond dissociation enthalpy (kJ/mol)
C-O	[OH] + Clc1[c]csc1	476.6
C-Cl	Oc1[c]csc1 + [Cl]	417.4
O-H	[O]c1cscc1Cl + [H]	354.8
C-H	Oc1[c]scc1Cl + [H]	501.4
C-H	Oc1cs[c]c1Cl + [H]	499.9

Sc1ccsc1

bond	radicals formed	bond dissociation enthalpy (kJ/mol)
C-S	[SH] + [c]1ccsc1	373.8
S-H	[S]c1ccsc1 + [H]	325.6
C-H	Sc1[c]csc1 + [H]	484.5
C-H	Sc1c[c]sc1 + [H]	493.2
C-H	Sc1[c]scc1 + [H]	495.6